# Bond lengths and angles (calculated, isolated molecules, atoms numbered as in the SMILES, hydrogens last)

## CC(C)(C)ONc1ncns1

bond: length (Å)
C1-C2: 1.517
C2-C3: 1.518
C2-C4: 1.516
C2-O5: 1.456
O5-N6: 1.409
N6-C7: 1.378
C7:N8: 1.307
N8:C9: 1.366
C9:N10: 1.309
N10:S11: 1.659
S11:C7: 1.717

angle: value (degrees)
C1-C2-C3: 111.6
C1-C2-C4: 111.4
C1-C2-O5: 110.0
C3-C2-C4: 111.4
C3-C2-O5: 109.7
C4-C2-O5: 102.3
C2-O5-N6: 111.2
O5-N6-C7: 110.6
N6-C7-N8: 123.3
N6-C7-S11: 123.6
N8-C7-S11: 113.0
C7-N8-C9: 107.3
N8-C9-N10: 120.6
C9-N10-S11: 107.3

## CC(C)(C)Oc1cc(C(=O)O)cc(C(C)(C)C)c1NO

bond: length (Å)
C1-C2: 1.517
C2-C3: 1.519
C2-C4: 1.520
C2-O5: 1.464
O5-C6: 1.376
C6:C7: 1.381
C7:C8: 1.391
C8-C9: 1.479
C9=O10: 1.206
C9-O11: 1.351
C8:C12: 1.391
C12:C13: 1.396
C13-C14: 1.532
C14-C15: 1.531
C14-C16: 1.537
C14-C17: 1.538
C13:C18: 1.409
C18-N19: 1.415
N19-O20: 1.441
C18:C6: 1.408

angle: value (degrees)
C1-C2-C3: 111.0
C1-C2-C4: 110.6
C1-C2-O5: 103.0
C3-C2-C4: 111.1
C3-C2-O5: 110.8
C4-C2-O5: 110.1
C2-O5-C6: 117.9
O5-C6-C7: 121.2
O5-C6-C18: 117.7
C7-C6-C18: 121.0
C6-C7-C8: 118.9
C7-C8-C9: 117.8
C7-C8-C12: 120.4
C9-C8-C12: 121.9

## CC(C)(C)Oc1ccc(B(O)O)c(/C=C/c2ccco2)c1

bond: length (Å)
C1-C2: 1.521
C2-C3: 1.521
C2-C4: 1.516
C2-O5: 1.452
O5-C6: 1.371
C6:C7: 1.392
C7:C8: 1.388
C8:C9: 1.400
C9-B10: 1.567
B10-O11: 1.367
B10-O12: 1.364
C9:C13: 1.410
C13-C14: 1.472
C14=C15: 1.345
C15-C16: 1.440
C16:C17: 1.364
C17:C18: 1.429
C18:C19: 1.355
C19:O20: 1.359
C13:C21: 1.397
C21:C6: 1.390
O20:C16: 1.364

angle: value (degrees)
C1-C2-C3: 110.7
C1-C2-C4: 110.7
C1-C2-O5: 110.6
C3-C2-C4: 110.8
C3-C2-O5: 110.6
C4-C2-O5: 103.3
C2-O5-C6: 117.8
O5-C6-C7: 120.1
O5-C6-C21: 119.9
C7-C6-C21: 119.8
C6-C7-C8: 119.3
C7-C8-C9: 122.1
C8-C9-B10: 117.4
C8-C9-C13: 117.9

## CC(C)(C)Oc1ccccn1

bond: length (Å)
C1-C2: 1.521
C2-C3: 1.521
C2-C4: 1.519
C2-O5: 1.455
O5-C6: 1.344
C6:C7: 1.406
C7:C8: 1.376
C8:C9: 1.398
C9:C10: 1.379
C10:N11: 1.345
N11:C6: 1.321

angle: value (degrees)
C1-C2-C3: 112.4
C1-C2-C4: 110.1
C1-C2-O5: 110.9
C3-C2-C4: 110.1
C3-C2-O5: 110.8
C4-C2-O5: 102.1
C2-O5-C6: 123.1
O5-C6-C7: 114.8
O5-C6-N11: 121.7
C7-C6-N11: 123.5
C6-C7-C8: 118.2
C7-C8-C9: 119.2
C8-C9-C10: 117.8
C9-C10-N11: 124.0

## CC(C)(C)Oc1ccnc2c1CSCC2

bond: length (Å)
C1-C2: 1.521
C2-C3: 1.522
C2-C4: 1.522
C2-O5: 1.449
O5-C6: 1.351
C6:C7: 1.389
C7:C8: 1.390
C8:N9: 1.326
N9:C10: 1.345
C10:C11: 1.393
C11-C12: 1.507
C12-S13: 1.799
S13-C14: 1.801
C14-C15: 1.516
C11:C6: 1.409
C15-C10: 1.508

angle: value (degrees)
C1-C2-C3: 109.2
C1-C2-C4: 109.2
C1-C2-O5: 102.1
C3-C2-C4: 113.4
C3-C2-O5: 111.2
C4-C2-O5: 111.0
C2-O5-C6: 124.8
O5-C6-C7: 127.0
O5-C6-C11: 114.1
C7-C6-C11: 118.8
C6-C7-C8: 117.8
C7-C8-N9: 124.6
C8-N9-C10: 117.5
N9-C10-C11: 123.2